## Computed enthalpies of isomers (gas phase, 298.15 K)

### C7H14OS (±0.19 kcal/mol)

| isomer | relative enthalpy (kcal/mol) |
| --- | --- |
| CC(C)[C@H]1C[C@@H](S)CO1 | 0.0 |
| CC(C)[C@H]1C[C@H](S)CO1 | 0.0 |

### C15H20 (±0.2 kcal/mol)

| isomer | relative enthalpy (kcal/mol) |
| --- | --- |
| C=Cc1cccc(/C=C\CC(C)(C)C)c1 | 2.0 |
| C=Cc1cccc(/C=C/CC(C)(C)C)c1 | 0.0 |

### C12H10N2O (±0.2 kcal/mol)

| isomer | relative enthalpy (kcal/mol) |
| --- | --- |
| C=C[C@H]1NC(=O)[C@H]1c1ccc(C#N)cc1 | 0.4 |
| C=C[C@H]1NC(=O)[C@@H]1c1ccc(C#N)cc1 | 0.0 |

### C5H12O2P2 (±0.4 kcal/mol)

| isomer | relative enthalpy (kcal/mol) |
| --- | --- |
| CP(C)C[P@H]CC(=O)O | 2.7 |
| CP(C)[P@H]CCC(=O)O | 0.0 |

### C11H12N2O (±0.6 kcal/mol)

| isomer | relative enthalpy (kcal/mol) |
| --- | --- |
| C#Cc1cnnc2c1CCC[C@H]2OC | 46.8 |
| C#CCNC(=O)c1cccc(CN)c1 | 12.9 |
| C=CC[C@](N)(C#N)Oc1ccccc1 | 7.6 |
| N#CC/C=C\OCc1ccc(N)cc1 | 4.0 |
| COc1cc(Cc2ccccc2)n[nH]1 | 0.0 |

### C11H18F3N3S (±0.3 kcal/mol)

| isomer | relative enthalpy (kcal/mol) |
| --- | --- |
| N[C@]1(/N=N/[C@@H]2CC[C@H](C(F)(F)F)C2)CC[C@H](S)C1 | 0.5 |
| N[C@]1(/N=N/[C@@H]2CC[C@@H](C(F)(F)F)C2)CC[C@@H](S)C1 | 0.1 |
| N[C@]1(/N=N/[C@H]2CC[C@H](C(F)(F)F)C2)CC[C@H](S)C1 | 0.0 |

### C6H4N4O5 (±0.2 kcal/mol)

| isomer | relative enthalpy (kcal/mol) |
| --- | --- |
| O=[N+]([O-])c1ccnc(/C=N\O)c1[N+](=O)[O-] | 2.0 |
| O=[N+]([O-])c1ccnc(/C=N/O)c1[N+](=O)[O-] | 0.0 |

### C10H18N2O (±0.2 kcal/mol)

| isomer | relative enthalpy (kcal/mol) |
| --- | --- |
| CCN1C[C@H]2CC(C(N)=O)C[C@@H]2C1 | 12.1 |
| CCN1C[C@@H]2C[C@H](C(N)=O)C[C@@H]2C1 | 0.5 |
| CCN1C[C@@H]2C[C@@H](C(N)=O)C[C@@H]2C1 | 0.0 |